**Isomers (calculated, gas phase, 298.15 K, ±0.3 kcal/mol)**

C5H15BSi

isomer: relative enthalpy (kcal/mol)
- CBC[Si](C)(C)C: 0.0
- CC(C)(C)CB[SiH3]: 48.7
- CC(C)(C)BC[SiH3]: 32.9

C15H20O3S

- CS(=O)(=O)c1ccc(OC[C@H]2CC[C@@H]3C[C@H]3C2)cc1: 27.6
- CS(=O)(=O)c1ccc(OC[C@H]2CC[C@H]3C[C@H]3C2)cc1: 0.0
- CS(=O)(=O)c1ccc(OC[C@H]2CC[C@@H]3C[C@@H]3C2)cc1: 0.0
- CS(=O)(=O)c1ccc(OC[C@H]2CC[C@H]3C[C@@H]3C2)cc1: 29.2

C6H10O3S

- C[S@](=O)CC(=O)/C=C\CO: 1.1
- C[S@](=O)CC(=O)/C=C/CO: 0.0

C10H17NO2S

- CC(=O)N[C@H]1CCC[C@@H](C(C)=O)SC1: 0.0
- CC(=O)N[C@H]1CCC[C@H](C(C)=O)SC1: 0.3